Reaction enthalpies from bond strengths, calculated (isolated molecules, 298.15 K, bond dissociation enthalpies in kJ/mol, from a machine-learned potential, ±1.9 kJ/mol)

CBCC#N + [H][H] (hydrogen) -> CC#N (acetonitrile) + BC: ΔH 9 kJ/mol
  broken: C-B in CBCC#N 413, H-H in [H][H] (hydrogen) 435
  formed: C-H in CC#N (acetonitrile) 403, B-H in BC 436

C=C(OC)C1CC1 + O (water) -> COC(=CO)C1CC1 + [H][H] (hydrogen): ΔH 86 kJ/mol
  broken: C-H in C=C(OC)C1CC1 473, O-H in O (water) 496
  formed: C-O in COC(=CO)C1CC1 448, H-H in [H][H] (hydrogen) 435

C#CCCCNC(C)=O + BrBr (bromine) -> CC(=O)NCCCBr + C#CBr (bromoacetylene): ΔH 17 kJ/mol
  broken: C-C in C#CCCCNC(C)=O 527, Br-Br in BrBr (bromine) 192
  formed: C-Br in CC(=O)NCCCBr 303, C-Br in C#CBr (bromoacetylene) 399